# Conformers of c1cc(CCC[C@H]2C[C@H]3CCNC[C@H]3C2)ccn1, computed (gas phase, atoms numbered as in the SMILES, hydrogens last, ±0.1 kcal/mol)

conformer: shape | energy above the lowest (kcal/mol)
1: C2-C3-C4-C5 -66°; C3-C4-C5-C6 -61°; C4-C5-C6-C7 177°; C5-C6-C7-C8 -180°; C8 on C9 equatorial; C15 on C14 axial | 0.00
2: C2-C3-C4-C5 70°; C3-C4-C5-C6 65°; C4-C5-C6-C7 -178°; C5-C6-C7-C8 179°; C8 on C9 equatorial; C15 on C14 axial | 0.25
3: C2-C3-C4-C5 70°; C3-C4-C5-C6 64°; C4-C5-C6-C7 -177°; C5-C6-C7-C8 179°; C8 on C9 equatorial; C15 on C14 axial | 1.10
4: C2-C3-C4-C5 104°; C3-C4-C5-C6 -60°; C4-C5-C6-C7 -61°; C5-C6-C7-C8 -178°; C8 on C9 equatorial; C15 on C14 axial | 1.17
5: C2-C3-C4-C5 95°; C3-C4-C5-C6 -179°; C4-C5-C6-C7 -178°; C5-C6-C7-C8 176°; C8 on C9 axial; C15 on C14 equatorial | 1.23